## Conformers (computed, isolated molecules, atoms numbered as in the SMILES, hydrogens last, ±0.004 eV)

### FC(F)(F)O[C@@H]1CN[C@@H]2CCOC[C@H]2C1

| conformer | shape | energy above the lowest (eV) |
| --- | --- | --- |
| 1 | F1-C2-O5-C6 -58°; C2-O5-C6-C7 -135°; O5 on C6 axial; C10 on C9 equatorial; C13 on C14 equatorial; N8 on C9 equatorial; C15 on C14 equatorial | 0.000 |
| 2 | F1-C2-O5-C6 -79°; C2-O5-C6-C7 -173°; O5 on C6 axial; C10 on C9 equatorial; C13 on C14 equatorial; N8 on C9 equatorial; C15 on C14 equatorial | 0.023 |
| 3 | F1-C2-O5-C6 -39°; C2-O5-C6-C7 -61°; O5 on C6 axial; C10 on C9 equatorial; C13 on C14 equatorial; N8 on C9 equatorial; C15 on C14 equatorial | 0.031 |
| 4 | F1-C2-O5-C6 -178°; C2-O5-C6-C7 -136° | 0.247 |
| 5 | F1-C2-O5-C6 -57°; C2-O5-C6-C7 82°; O5 on C6 axial; C10 on C9 equatorial; C13 on C14 equatorial; N8 on C9 equatorial; C15 on C14 equatorial | 0.259 |

### FC(F)(F)O[C@@H]1CN[C@H]2CCOC[C@H]2C1

| conformer | shape | energy above the lowest (eV) |
| --- | --- | --- |
| 1 | F1-C2-O5-C6 57°; C2-O5-C6-C7 -104°; O5 on C6 equatorial; C10 on C9 equatorial; C13 on C14 axial; N8 on C9 axial; C15 on C14 equatorial | 0.000 |
| 2 | F1-C2-O5-C6 -58°; C2-O5-C6-C7 -136°; O5 on C6 equatorial; C10 on C9 equatorial; C13 on C14 axial; N8 on C9 axial; C15 on C14 equatorial | 0.003 |
| 3 | F1-C2-O5-C6 -56°; C2-O5-C6-C7 -137° | 0.171 |
| 4 | F1-C2-O5-C6 -63°; C2-O5-C6-C7 -104° | 0.191 |
| 5 | F1-C2-O5-C6 -163°; C2-O5-C6-C7 -63° | 0.203 |

### FC(F)(F)O[C@@H]1CNC[C@@H]2C[C@@H]21

| conformer | shape | energy above the lowest (eV) |
| --- | --- | --- |
| 1 | F1-C2-O5-C6 66°; C2-O5-C6-C7 -151° | 0.000 |
| 2 | F1-C2-O5-C6 178°; C2-O5-C6-C7 -101° | 0.019 |
| 3 | F1-C2-O5-C6 -55°; C2-O5-C6-C7 -141° | 0.028 |
| 4 | F1-C2-O5-C6 57°; C2-O5-C6-C7 -109° | 0.048 |
| 5 | F1-C2-O5-C6 -157°; C2-O5-C6-C7 -63° | 0.071 |

### FC(F)(F)O[C@@H]1CNC[C@@H]2C[C@H]21

| conformer | shape | energy above the lowest (eV) |
| --- | --- | --- |
| 1 | F1-C2-O5-C6 -65°; C2-O5-C6-C7 -93° | 0.000 |
| 2 | F1-C2-O5-C6 -50°; C2-O5-C6-C7 83° | 0.094 |
| 3 | F1-C2-O5-C6 37°; C2-O5-C6-C7 44° | 0.157 |

### FC(F)(F)O[C@@H]1CNCCCO1

| conformer | shape | energy above the lowest (eV) |
| --- | --- | --- |
| 1 | F1-C2-O5-C6 63°; C2-O5-C6-C7 -147° | 0.000 |
| 2 | F1-C2-O5-C6 -178°; C2-O5-C6-C7 -149° | 0.021 |
| 3 | F1-C2-O5-C6 -76°; C2-O5-C6-C7 -168° | 0.099 |
| 4 | F1-C2-O5-C6 -54°; C2-O5-C6-C7 -152° | 0.130 |

### FC(F)(F)O[C@@H]1CNCN1

| conformer | shape | energy above the lowest (eV) |
| --- | --- | --- |
| 1 | F1-C2-O5-C6 176°; C2-O5-C6-C7 -97° | 0.000 |
| 2 | F1-C2-O5-C6 175°; C2-O5-C6-C7 -97° | 0.005 |
| 3 | F1-C2-O5-C6 -65°; C2-O5-C6-C7 -90° | 0.071 |
| 4 | F1-C2-O5-C6 76°; C2-O5-C6-C7 81° | 0.087 |
| 5 | F1-C2-O5-C6 173°; C2-O5-C6-C7 54° | 0.106 |